**Isomers (calculated, gas phase, 298.15 K, ±0.9 kJ/mol)**

C7H13BO4S:

isomer: relative enthalpy (kJ/mol)
CS(=O)(=O)[C@@H]1C=CCC[C@@H]1B(O)O: 1.3
CS(=O)(=O)[C@@H]1C=CCC[C@H]1B(O)O: 0.0

C7H7F2NO:

N#CC[C@@H](C=O)/C=C/C(F)F: 0.0
N#CC[C@@H](C=O)/C=C\C(F)F: 4.0

C6H13NO2:

CN(C)/C=C/OCCO: 3.6
CN(C)/C=C\OCCO: 0.0

C9H16BNO4:

NC(=O)[C@@H]1CCC[C@@H](B(O)O)C[C@@H]1C=O: 1.5
NC(=O)[C@@H]1CCC[C@H](B(O)O)C[C@@H]1C=O: 11.6
NC(=O)[C@@H]1CCC[C@H](B(O)O)C[C@H]1C=O: 2.8
NC(=O)[C@@H]1CCC[C@@H](B(O)O)C[C@H]1C=O: 0.0